## Deprotonation enthalpies of CCC1CCC(S)C1, calculated (gas phase, 298.15 K, from a machine-learned potential, ±1.9 kJ/mol)

ion formed: atom, deprotonation enthalpy (kJ/mol)
CCC1CCC([S-])C1: S, 1474.2